# Computed isomers (gas phase, 298.15 K, from a machine-learned potential, ±1.6 kJ/mol)

## C15H18O3

| isomer | relative enthalpy (kJ/mol) |
| --- | --- |
| C=C[C@H](CC(=O)O)C[C@@H](C=C)Oc1ccccc1 | 0.0 |
| C=C[C@H](CC(=O)O)C[C@H](C=C)Oc1ccccc1 | 2.3 |

## C9H9NS

| isomer | relative enthalpy (kJ/mol) |
| --- | --- |
| S[C@H]1C=C(c2ccncc2)C1 | 152.7 |
| C=C(C)c1ccc(CC#N)s1 | 89.1 |
| CSc1c[nH]c2ccccc12 | 0.0 |